## Calculated conformers (isolated molecules, atoms numbered as in the SMILES, hydrogens last, machine-learned potential, ±0.4 kJ/mol)

### FC(F)(F)OC=S

conformer: shape | energy above the lowest (kJ/mol)
1: F1-C2-O5-C6 61°; C2-O5-C6-S7 179° | 0.0
2: F1-C2-O5-C6 -62°; C2-O5-C6-S7 0° | 0.1

8
FC(F)(F)OC=S conformer 1, 0.0 kJ/mol
F -0.9590 0.7287 -1.2281
C -0.9138 -0.2878 -0.3737
F -1.5419 -1.3163 -0.8918
F -1.5375 0.0927 0.7361
O 0.3717 -0.6750 -0.1202
C 1.1829 0.2708 0.4471
S 2.7054 -0.0383 0.8197
H 0.6921 1.2251 0.6110

8
FC(F)(F)OC=S conformer 2, 0.1 kJ/mol
F 1.2694 0.8390 -0.8020
C 1.0138 -0.0478 0.1425
F 1.9982 -0.9249 0.1769
F 0.9540 0.5678 1.3094
O -0.1272 -0.7676 -0.1201
C -1.3393 -0.1478 -0.2162
S -1.7015 1.4059 -0.0718
H -2.0673 -0.9245 -0.4186

### COC(=O)c1ccc(S(C)(=O)=O)o1

1: C1-O2-C3-O4 -1°; O2-C3-C5-C6 -180°; C7-C8-S9-C10 -114° | 0.0
2: C1-O2-C3-O4 0°; O2-C3-C5-C6 3°; C7-C8-S9-C10 119° | 0.8